## Heats of reaction, calculated (gas phase, 298.15 K, ±0.5 kcal/mol)

reaction	type	heat of reaction (kcal/mol)	Gibbs energy of reaction (kcal/mol)
C=CC1(CO)CC1 + O = OCCC1(CO)CC1	addition of water to the C=C bond	-11.1	1.1
C=CC1(CO)CC1 + Cl = OCC1(CCCl)CC1	addition of hydrogen chloride to the C=C bond	-15.5	-4.3
C=CC1(CO)CC1 + [H][H] = CCC1(CO)CC1	hydrogenation of the C=C bond	-30.6	-22.0
C=CC1(CO)CC1 + BrBr = OCC1(C(Br)CBr)CC1	addition of bromine to the C=C bond	-31.1	-19.1
C=CC1(CO)CC1 + ClCl = C=CC1(CO)CC1Cl + Cl	chlorination of a saturated carbon	-29.2	-28.4
C=CC1(CO)CC1 + C = C=C + CC1(CO)CC1	exchange of groups with methane	4.5	3.7
C=CC1(CO)CC1 + ClCl = C=CC1(C(O)Cl)CC1 + Cl	chlorination of a saturated carbon	-34.9	-34.1
C=CC1(CO)CC1 + Cl = CC(Cl)C1(CO)CC1	addition of hydrogen chloride to the C=C bond	-17.8	-6.6